A molecule relaxed and distorted: calculated positions (Å); atoms in the order of the SMILES, hydrogens last

CC(=O)N/C=C/C=C/[SiH3]:

Relaxed:
Positions:
C1 -0.042 1.942 3.928
C2 0.652 1.439 2.689
O3 1.840 1.588 2.493
N4 -0.167 0.814 1.777
C5 0.302 0.326 0.566
C6 -0.472 -0.283 -0.346
C7 0.065 -0.777 -1.596
C8 -0.659 -1.396 -2.550
Si9 0.086 -2.005 -4.127
H10 -0.160 3.021 3.845
H11 -1.021 1.491 4.078
H12 0.590 1.738 4.787
H13 -1.142 0.714 1.994
H14 1.362 0.479 0.423
H15 -1.532 -0.417 -0.163
H16 1.130 -0.627 -1.747
H17 -1.722 -1.529 -2.361
H18 1.530 -1.701 -4.112
H19 -0.535 -1.354 -5.299
H20 -0.103 -3.463 -4.280

6.054 eV higher:
Positions:
C1 -0.113 1.981 3.913
C2 0.697 1.438 2.816
O3 1.778 1.571 2.488
N4 -0.180 0.613 1.894
C5 0.264 0.442 0.430
C6 -0.401 -0.241 -0.263
C7 0.169 -0.752 -1.659
C8 -0.598 -1.523 -2.601
Si9 0.162 -2.028 -4.017
H10 -0.176 2.873 3.921
H11 -1.128 1.578 4.012
H12 0.569 1.908 4.850
H13 -1.322 0.910 2.137
H14 1.290 0.443 0.193
H15 -1.458 -0.230 -0.316
H16 1.112 -0.598 -1.767
H17 -1.518 -1.656 -2.351
H18 1.591 -1.892 -4.045
H19 -0.557 -1.342 -5.103
H20 -0.169 -3.359 -4.473